## Reaction enthalpies from bond strengths (computed, gas phase, 298.15 K, bond dissociation enthalpies in kJ/mol, from a machine-learned potential, ±2 kJ/mol)

COCC(C)(C)OC + F → CF + COCC(C)OC: ΔH 71.6 kJ/mol
  broken: C-C in COCC(C)(C)OC 358.7, F-H in F 570.3
  formed: C-F in CF 461.5, C-H in COCC(C)OC 395.9

COC(=O)C1CCCC(C#N)N1 + C → CC#N + COC(=O)C1CCCCN1: ΔH 13.3 kJ/mol
  broken: C-C in COC(=O)C1CCCC(C#N)N1 471.8, C-H in C 438.0
  formed: C-C in CC#N 511.7, C-H in COC(=O)C1CCCCN1 384.8

CS(=O)(=O)c1cccc(NCC(=O)O)c1 + O → O=C(O)O + CNc1cccc(S(C)(=O)=O)c1: ΔH -1.6 kJ/mol
  broken: C-C in CS(=O)(=O)c1cccc(NCC(=O)O)c1 351.9, O-H in O 496.4
  formed: C-O in O=C(O)O 465.2, C-H in CNc1cccc(S(C)(=O)=O)c1 384.7